Vibrations (computed, gas phase, harmonic):

**CS[C@@H](CC#N)N=O, C4H6N2OS**

Frequencies (harmonic, cm-1): 61, 84, 106, 136, 175, 226, 288, 337, 347, 358, 459, 602, 737, 807, 820, 943, 984, 999, 1013, 1092, 1208, 1244, 1306, 1363, 1368, 1468, 1474, 1486, 1572, 2303, 3053, 3071, 3077, 3126, 3148, 3156
Zero-point energy: 62.9 kcal/mol
Entropy at 298.15 K (vibrations below 60 cm^-1 counted as 60): 401.2 J/(mol K)
Rotational constants (GHz): 3.169, 1.074, 0.862

**CC(=O)c1nc(C#N)co1, C6H4N2O2**

Frequencies (harmonic, cm-1): 55, 107, 115, 123, 216, 220, 356, 452, 481, 544, 556, 606, 656, 666, 733, 829, 963, 972, 1009, 1048, 1140, 1171, 1250, 1300, 1372, 1414, 1469, 1476, 1573, 1594, 1774, 2300, 3058, 3131, 3177, 3302
Zero-point energy: 58.9 kcal/mol
Entropy at 298.15 K (vibrations below 60 cm^-1 counted as 60): 393.6 J/(mol K)
Rotational constants (GHz): 3.737, 0.794, 0.657